Computed conformers (isolated molecules, atoms numbered as in the SMILES, hydrogens last, ±0.1 kcal/mol)

CN(C)/C=C/C=N\C(F)F:

conformer: shape | ΔE (kcal/mol)
1: C1-N2-C4-C5 162°; C4-C5-C6-N7 178°; C6-N7-C8-F9 -177° | 0.00
2: C1-N2-C4-C5 159°; C4-C5-C6-N7 -28°; C6-N7-C8-F9 -156° | 3.01

CN(C)/C=C\C=N/C(F)F:

1: C1-N2-C4-C5 -164°; C4-C5-C6-N7 -172°; C6-N7-C8-F9 -73° | 0.00
2: C1-N2-C4-C5 -3°; C4-C5-C6-N7 177°; C6-N7-C8-F9 63° | 1.38

CN(C)/C=C\C=N\C(F)F:

1: C1-N2-C4-C5 1°; C4-C5-C6-N7 178°; C6-N7-C8-F9 8° | 0.00
2: C1-N2-C4-C5 160°; C4-C5-C6-N7 179°; C6-N7-C8-F9 -124° | 0.04

NC[C@@H](N)C(=O)NCBr:

1: H10-N1-C2-C3 78°; N1-C2-C3-N4 59°; C2-C3-N4-H15 -40°; C2-C3-C5-O6 74°; C3-C5-N7-C8 168°; hydrogen bond N4-H···N1 2.30 Å | 0.00
2: H10-N1-C2-C3 -60°; N1-C2-C3-N4 -64°; C2-C3-N4-H15 47°; C2-C3-C5-O6 29°; C3-C5-N7-C8 172° | 1.70
3: H10-N1-C2-C3 -167°; N1-C2-C3-N4 -52°; C2-C3-N4-H15 79°; C2-C3-C5-O6 132°; C3-C5-N7-C8 173°; hydrogen bond N7-H···N1 2.03 Å | 1.73
4: H10-N1-C2-C3 -69°; N1-C2-C3-N4 -61°; C2-C3-N4-H15 -45°; C2-C3-C5-O6 74°; C3-C5-N7-C8 -173° | 2.34
5: H10-N1-C2-C3 51°; N1-C2-C3-N4 167°; C2-C3-N4-H15 -161°; C2-C3-C5-O6 76°; C3-C5-N7-C8 -176°; hydrogen bond N1-H···O6 2.26 Å | 2.64

CS[C@@H]1CCCC[C@@](C)(/C(Cl)=C/c2ncco2)[C@H]1C(C)C:

1: C1-S2-C3-C4 -76°; C7-C8-C10-Cl11 62°; C10-C12-C13-N14 -179°; C8-C18-C19-C20 -121° | 0.00
2: C1-S2-C3-C4 -79°; C7-C8-C10-Cl11 -70°; C10-C12-C13-N14 -6°; C8-C18-C19-C20 -29° | 2.49
3: C1-S2-C3-C4 -79°; C7-C8-C10-Cl11 75°; C10-C12-C13-N14 -179°; C8-C18-C19-C20 -34° | 2.73
4: C1-S2-C3-C4 -57°; C7-C8-C10-Cl11 31°; C10-C12-C13-N14 179°; C8-C18-C19-C20 -152° | 3.14
5: C1-S2-C3-C4 -75°; C7-C8-C10-Cl11 59°; C10-C12-C13-N14 6°; C8-C18-C19-C20 -62° | 3.78

CS[C@@H]1CCCC[C@@](C)(/C(Cl)=C\c2ncco2)[C@H]1C(C)C:

1: C1-S2-C3-C4 -58°; C7-C8-C10-Cl11 -168°; C10-C12-C13-N14 47°; C8-C18-C19-C20 -148° | 0.00
2: C1-S2-C3-C4 -154°; C7-C8-C10-Cl11 -173°; C10-C12-C13-N14 -126°; C8-C18-C19-C20 -145° | 0.56
3: C1-S2-C3-C4 -57°; C7-C8-C10-Cl11 19°; C10-C12-C13-N14 150°; C8-C18-C19-C20 -149° | 0.86
4: C1-S2-C3-C4 -79°; C7-C8-C10-Cl11 87°; C10-C12-C13-N14 -117°; C8-C18-C19-C20 -29° | 2.19